Calculated conformers (isolated molecules, atoms numbered as in the SMILES, hydrogens last, ±0.1 kcal/mol)

**CC#C/C=C/C=C\C=C/C(C)=O**

conformer	shape	relative energy (kcal/mol)
1	C4-C5-C6-C7 -180°; C6-C7-C8-C9 -179°; C8-C9-C10-C11 -179°	0.00
2	C4-C5-C6-C7 -180°; C6-C7-C8-C9 -180°; C8-C9-C10-C11 1°	1.93
3	C4-C5-C6-C7 -180°; C6-C7-C8-C9 -178°; C8-C9-C10-C11 5°	1.95
4	C4-C5-C6-C7 38°; C6-C7-C8-C9 -169°; C8-C9-C10-C11 -177°	3.15
5	C4-C5-C6-C7 -177°; C6-C7-C8-C9 54°; C8-C9-C10-C11 24°	4.62

**CC#C/C=C/C=C\C=C\C(C)=O**

conformer	shape	relative energy (kcal/mol)
1	C4-C5-C6-C7 180°; C6-C7-C8-C9 180°; C8-C9-C10-C11 0°	0.00
2	C4-C5-C6-C7 179°; C6-C7-C8-C9 -178°; C8-C9-C10-C11 -177°	0.24
3	C4-C5-C6-C7 40°; C6-C7-C8-C9 -174°; C8-C9-C10-C11 1°	3.25
4	C4-C5-C6-C7 40°; C6-C7-C8-C9 -174°; C8-C9-C10-C11 1°	3.26
5	C4-C5-C6-C7 176°; C6-C7-C8-C9 -38°; C8-C9-C10-C11 -1°	3.50

**CC#C/C=C/C=C/C=C/C(C)C**

conformer	shape	relative energy (kcal/mol)
1	C4-C5-C6-C7 180°; C6-C7-C8-C9 180°; C8-C9-C10-C11 -119°	0.00
2	C4-C5-C6-C7 -179°; C6-C7-C8-C9 -179°; C8-C9-C10-C11 3°	0.28
3	C4-C5-C6-C7 -179°; C6-C7-C8-C9 29°; C8-C9-C10-C11 119°	3.13
4	C4-C5-C6-C7 29°; C6-C7-C8-C9 31°; C8-C9-C10-C11 -118°	6.36

**CC#C/C=C/C=C/C=C\C(C)C**

conformer	shape	relative energy (kcal/mol)
1	C4-C5-C6-C7 180°; C6-C7-C8-C9 180°; C8-C9-C10-C11 -119°	0.00
2	C4-C5-C6-C7 180°; C6-C7-C8-C9 180°; C8-C9-C10-C11 64°	2.94
3	C4-C5-C6-C7 180°; C6-C7-C8-C9 37°; C8-C9-C10-C11 132°	3.16
4	C4-C5-C6-C7 25°; C6-C7-C8-C9 -180°; C8-C9-C10-C11 117°	3.32

**CC#C/C=C/C=C\C=C/C(C)C**

conformer	shape	relative energy (kcal/mol)
1	C4-C5-C6-C7 -180°; C6-C7-C8-C9 -180°; C8-C9-C10-C11 119°	0.00
2	C4-C5-C6-C7 -173°; C6-C7-C8-C9 55°; C8-C9-C10-C11 111°	2.30
3	C4-C5-C6-C7 180°; C6-C7-C8-C9 -180°; C8-C9-C10-C11 64°	3.07
4	C4-C5-C6-C7 -37°; C6-C7-C8-C9 170°; C8-C9-C10-C11 120°	3.45

**CC#C/C=C/C=C\C=C\C(C)C**

conformer	shape	relative energy (kcal/mol)
1	C4-C5-C6-C7 -180°; C6-C7-C8-C9 -180°; C8-C9-C10-C11 -118°	0.00
2	C4-C5-C6-C7 180°; C6-C7-C8-C9 -179°; C8-C9-C10-C11 3°	0.22
3	C4-C5-C6-C7 -180°; C6-C7-C8-C9 179°; C8-C9-C10-C11 2°	0.23
4	C4-C5-C6-C7 180°; C6-C7-C8-C9 -179°; C8-C9-C10-C11 4°	0.23
5	C4-C5-C6-C7 -174°; C6-C7-C8-C9 41°; C8-C9-C10-C11 -118°	3.02